**Dissociation curves (calculated, gas phase, molecules kept rigid in the shapes that they have in contact, zero with the same shapes far apart, machine-learned potential, ±0.004 eV)**

O=C=CCF and C1CO1 (ethylene oxide), C···O

distance (Å): energy (eV)
2.73: -0.088
2.93: -0.198
3.13: -0.223
3.33: -0.211
3.53: -0.185
3.83: -0.144
4.13: -0.109
4.63: -0.069
5.13: -0.045
6.13: -0.021
7.13: -0.011
9.13: -0.005

c1cnc[nH]1 and O=S=O (sulfur dioxide), N···S

2.24: -0.207
2.44: -0.310
2.64: -0.335
2.84: -0.320
3.04: -0.285
3.34: -0.224
3.64: -0.168
4.14: -0.103
4.64: -0.066
5.64: -0.029
6.64: -0.014
8.64: -0.005

CB(C)CBr and C=C (ethylene), Br···C

3.50: -0.088
3.70: -0.139
3.90: -0.151
4.10: -0.144
4.30: -0.129
4.60: -0.102
4.90: -0.078
5.40: -0.049
5.90: -0.031
6.90: -0.012
7.90: -0.006
9.90: -0.002

C[C@@H](F)C#N and CC(=O)O (acetic acid), N···H

1.63: -0.178
1.83: -0.363
2.03: -0.404
2.23: -0.382
2.43: -0.337
2.73: -0.264
3.03: -0.203
3.53: -0.131
4.03: -0.087
5.03: -0.043
6.03: -0.024
8.03: -0.010

CP(C)[C@@H]1CO1 and ClC(Cl)Cl (chloroform), O···Cl

3.11: -0.161
3.31: -0.239
3.51: -0.258
3.71: -0.246
3.91: -0.221
4.21: -0.176
4.51: -0.135
5.01: -0.084
5.51: -0.053
6.51: -0.022
7.51: -0.011
9.51: -0.003

CCCCC#N and CC(=O)O (acetic acid), N···H

1.50: -0.172
1.70: -0.376
1.90: -0.421
2.10: -0.397
2.30: -0.350
2.60: -0.273
2.90: -0.208
3.40: -0.132
3.90: -0.086
4.90: -0.040
5.90: -0.021
7.90: -0.008